Computed electron affinities of radicals (isolated molecules, 298.15 K, ±2 kJ/mol):

radical	anion	electron affinity (kJ/mol)
O=C(O)C(=O)C(=O)[CH]Cl	O=C(O)C(=O)C(=O)[CH-]Cl	285.3